**Effects of one substituent, computed (isolated molecules, 298.15 K, machine-learned potential, ±0.5 kcal/mol)**

Bond dissociation enthalpy:

substituent: molecule, product, bond dissociation enthalpy (kcal/mol)
oxiranyl: CS(=O)(=O)c1cccc(CC2CO2)c1, CS(=O)(=O)c1cccc([CH]C2CO2)c1 + [H], 87.8
allyl: C=CCCc1cccc(S(C)(=O)=O)c1, C=CC[CH]c1cccc(S(C)(=O)=O)c1 + [H], 88.4
chloromethyl: CS(=O)(=O)c1cccc(CCCl)c1, CS(=O)(=O)c1cccc([CH]CCl)c1 + [H], 88.7
trimethylsilyl: C[Si](C)(C)Cc1cccc(S(C)(=O)=O)c1, C[Si](C)(C)[CH]c1cccc(S(C)(=O)=O)c1 + [H], 89.9
H: Cc1cccc(S(C)(=O)=O)c1, [CH2]c1cccc(S(C)(=O)=O)c1 + [H], 90.0

substituent: molecule | product | bond dissociation enthalpy (kcal/mol)
cyclobutyl: benzylcyclobutane, c1ccc(CC2CCC2)cc1 | [c]1cccc(CC2CCC2)c1 + [H] | 112.4
silyl: [SiH3]Cc1ccccc1 | [SiH3]Cc1c[c]ccc1 + [H] | 112.5
fluoromethyl: FCCc1ccccc1 | FCCc1c[c]ccc1 + [H] | 112.7
methylsulfonyl: CS(=O)(=O)Cc1ccccc1 | CS(=O)(=O)Cc1c[c]ccc1 + [H] | 112.9
nitro: O=[N+]([O-])Cc1ccccc1 | O=[N+]([O-])Cc1c[c]ccc1 + [H] | 113.1

Deprotonation enthalpy:

substituent: molecule, product, deprotonation enthalpy (kcal/mol)
nitro: Nc1cccc(NC[N+](=O)[O-])c1, Nc1cccc(N[CH-][N+](=O)[O-])c1, 349.1
formyl: Nc1cccc(NCC=O)c1, Nc1cccc(N[CH-]C=O)c1, 352.6
acetyl: CC(=O)CNc1cccc(N)c1, CC(=O)[CH-]Nc1cccc(N)c1, 355.2
methoxycarbonyl: COC(=O)CNc1cccc(N)c1, COC(=O)[CH-]Nc1cccc(N)c1, 362.6
carbamoyl: NC(=O)CNc1cccc(N)c1, NC(=O)[CH-]Nc1cccc(N)c1, 367.4